Calculated positions (Å), displacements from the relaxed shape (Å), forces (kJ/mol/Å, ±0.9) and work on the way back, half of force times distance (kJ/mol), distorted molecules. Atoms in the order of the SMILES, hydrogens last

CS(=O)(=O)[C@H]1CC[C@H](CN)C1

atom x y z dx dy dz Fx Fy Fz work
C1 2.792 0.084 -1.802 0.000 0.000 0.000 -114.8 -13.4 -352.4 0.0
S2 1.915 -1.140 -0.875 0.000 0.000 0.000 -16.7 -11.2 -35.2 0.0
O3 2.121 -2.404 -1.525 0.000 0.000 0.000 0.6 -0.7 7.2 0.0
O4 2.272 -0.989 0.509 0.000 0.000 0.000 7.2 7.4 -0.6 0.0
C5 0.202 -0.696 -1.067 0.000 0.000 0.000 -0.9 -0.1 2.4 0.0
C6 -0.663 -1.792 -0.397 0.000 0.000 0.000 1.1 -1.6 4.1 0.0
C7 -1.661 -1.018 0.467 0.000 0.000 0.000 -2.2 1.5 -2.0 0.0
C8 -0.870 0.205 0.922 0.000 0.000 0.000 -0.1 0.7 0.2 0.0
C9 -1.717 1.302 1.531 0.000 0.000 0.000 1.6 2.2 -1.0 0.0
N10 -0.885 2.458 1.869 0.000 0.000 0.000 -0.7 -2.1 1.5 0.0
C11 -0.145 0.626 -0.357 0.000 0.000 0.000 0.3 0.2 1.1 0.0
H12 2.630 1.066 -1.368 0.000 0.000 0.000 -9.2 3.4 -23.8 0.0
H13 2.369 0.034 -3.149 -0.098 -0.010 -0.311 135.4 16.9 426.6 73.1
H14 3.842 -0.194 -1.726 0.000 0.000 0.000 -2.6 -2.3 -25.4 0.0
H15 0.041 -0.650 -2.143 0.000 0.000 0.000 1.1 -0.1 0.3 0.0
H16 -1.130 -2.439 -1.134 0.000 0.000 0.000 -0.2 -0.4 -1.0 0.0
H17 -0.039 -2.421 0.240 0.000 0.000 0.000 -1.4 1.2 -1.9 0.0
H18 -2.047 -1.614 1.293 0.000 0.000 0.000 0.4 -0.1 -0.4 0.0
H19 -2.513 -0.688 -0.137 0.000 0.000 0.000 2.2 -1.4 1.8 0.0
H20 -0.117 -0.119 1.649 0.000 0.000 0.000 -0.7 0.0 -0.1 0.0
H21 -2.456 1.627 0.795 0.000 0.000 0.000 0.3 -0.7 0.6 0.0
H22 -2.269 0.896 2.387 0.000 0.000 0.000 0.1 -0.2 -0.1 0.0
H23 -0.213 2.200 2.581 0.000 0.000 0.000 -1.4 0.6 -0.9 0.0
H24 -1.451 3.198 2.262 0.000 0.000 0.000 0.9 -0.1 -0.1 0.0
H25 0.719 1.254 -0.156 0.000 0.000 0.000 -0.5 0.1 -0.4 0.0
H26 -0.828 1.203 -0.984 0.000 0.000 0.000 0.0 0.1 -0.5 0.0

Sum of the work: 73.1 kJ/mol. Energy above the relaxed shape: 98.4 kJ/mol

C[C@H]1COC(=O)[C@H]1C(N)=O

atom x y z dx dy dz Fx Fy Fz work
C1 1.268 1.084 0.690 0.038 -0.074 0.045 -380.7 2360.1 -1137.4 120.1
C2 0.382 0.873 -0.545 -0.035 0.008 0.063 424.0 -210.1 55.7 6.5
C3 1.290 0.085 -1.654 0.053 -0.015 -0.012 -714.2 236.8 91.8 21.3
O4 1.143 -1.172 -1.330 0.002 0.116 -0.074 -169.1 -559.1 275.3 42.8
C5 -0.025 -1.449 -0.523 -0.068 0.031 -0.017 187.5 40.5 54.9 6.2
O6 -0.291 -2.556 -0.171 -0.040 0.004 -0.105 -1.7 70.7 -66.1 -3.6
C7 -0.623 -0.049 -0.122 0.071 0.111 0.238 293.7 -445.3 -1158.8 152.2
C8 -1.585 0.140 0.710 -0.062 0.062 -0.184 -705.2 25.8 1322.5 99.0
N9 -1.772 -1.179 1.728 0.069 -0.164 0.116 563.8 1293.1 -407.8 110.2
O10 -2.004 1.182 1.249 -0.124 -0.026 0.077 63.6 -140.5 -262.9 12.2
H11 0.688 1.554 1.362 0.073 -0.096 -0.032 -160.6 186.1 241.9 18.7
H12 1.420 0.359 0.936 -0.210 0.122 -0.139 644.6 -2417.5 860.4 274.9
H13 2.103 1.746 0.348 0.032 -0.061 -0.057 -38.7 -86.7 85.7 0.4
H14 -0.034 1.689 -0.881 -0.052 -0.098 0.144 -163.1 435.1 -175.0 29.7
H15 2.173 0.446 -1.623 -0.120 0.088 0.018 609.8 186.0 59.1 27.9
H16 0.944 0.144 -2.640 0.110 -0.057 0.010 -84.1 103.8 -165.7 8.4
H17 -1.437 -0.086 -1.330 -0.034 0.040 -0.136 145.6 3.8 252.6 19.6
H18 -2.406 -1.200 2.293 0.016 -0.305 -0.128 -886.7 -19.1 723.3 50.5
H19 -1.486 -1.799 1.243 0.027 0.124 -0.083 371.4 -1063.6 -649.6 34.0

Sum of the work: 1030.9 kJ/mol. Energy above the relaxed shape: 1034.4 kJ/mol

O=C(F)CC(=O)C(F)(F)F

atom x y z dx dy dz Fx Fy Fz work
O1 0.478 -2.196 -0.337 0.006 -0.010 0.016 -245.5 158.5 -25.8 1.7
C2 -0.601 -1.625 -0.354 -0.019 0.031 -0.025 265.7 -382.4 84.0 9.5
F3 -1.728 -2.361 -0.206 -0.008 -0.004 -0.005 26.2 49.3 -19.3 0.2
C4 -0.876 -0.222 -0.438 0.015 -0.032 0.003 -179.1 271.4 -49.6 5.8
C5 0.362 0.632 -0.598 -0.021 0.016 -0.048 -15.8 -72.3 305.5 7.7
O6 0.895 0.899 -1.603 -0.002 -0.016 -0.013 74.2 56.7 -186.6 -0.7
C7 0.944 1.096 0.795 -0.044 0.009 0.009 150.7 84.3 -78.9 3.3
F8 0.169 2.074 1.296 -0.036 0.025 0.005 30.3 -43.7 -8.1 1.1
F9 2.218 1.569 0.660 0.014 0.005 0.020 -151.6 -25.8 2.7 1.1
F10 1.007 0.095 1.653 -0.007 0.010 -0.013 -40.9 -10.7 15.1 0.0
H11 -1.513 0.139 0.436 -0.025 0.033 0.015 77.4 -60.8 -104.5 2.8
H12 -1.455 -0.032 -1.372 0.027 0.002 -0.030 8.6 -24.5 65.5 0.9

Sum of the work: 33.4 kJ/mol. Energy above the relaxed shape: 33.6 kJ/mol

[SiH3][C@H]1CC[C@H]1Cl

atom x y z dx dy dz Fx Fy Fz work
Si1 1.718 -0.348 0.757 0.000 0.000 0.000 14.4 -1.3 3.4 0.0
C2 0.449 0.605 -0.241 0.000 0.000 0.000 187.4 152.6 -33.4 0.0
C3 -0.298 -0.289 -1.279 0.000 0.000 0.000 323.8 -26.2 -118.8 0.0
C4 -1.147 -0.442 -0.154 0.307 -0.006 0.109 -1061.5 -98.2 -310.8 179.6
C5 -0.924 0.825 0.422 0.000 0.000 0.000 212.9 202.5 190.8 0.0
Cl6 -1.012 0.896 2.204 0.000 0.000 0.000 4.1 11.3 8.3 0.0
H7 1.121 -1.587 1.294 0.000 0.000 0.000 1.4 1.5 -0.7 0.0
H8 2.274 0.459 1.856 0.000 0.000 0.000 -1.5 1.0 -0.2 0.0
H9 2.807 -0.718 -0.171 0.000 0.000 0.000 -2.0 2.0 -0.2 0.0
H10 0.914 1.510 -0.635 0.000 0.000 0.000 21.4 9.9 -1.7 0.0
H11 0.195 -1.206 -1.598 0.000 0.000 0.000 22.9 10.0 -14.2 0.0
H12 -0.596 0.277 -2.158 0.000 0.000 0.000 -47.8 -5.0 27.9 0.0
H13 -2.477 -0.413 -0.627 0.000 0.000 0.000 284.0 -35.9 118.5 0.0
H14 -1.309 -1.304 0.376 0.000 0.000 0.000 68.5 -183.9 149.0 0.0
H15 -1.410 1.728 0.064 0.000 0.000 0.000 -28.3 -40.2 -18.1 0.0

Sum of the work: 179.6 kJ/mol. Energy above the relaxed shape: 220.4 kJ/mol

N#C[C@@H]1CC[C@H](c2cccs2)CC1

atom x y z dx dy dz Fx Fy Fz work
N1 -3.808 -0.950 3.279 0.011 -0.045 0.019 -194.6 -25.7 119.5 -0.6
C2 -2.952 -0.711 2.568 -0.085 0.079 -0.044 280.7 10.1 -104.0 9.2
C3 -1.665 -0.579 1.792 0.014 0.045 0.019 -344.3 -146.6 -40.0 6.1
C4 -1.296 0.884 1.748 -0.061 0.031 0.000 28.2 86.4 -31.5 -0.5
C5 -0.501 1.228 0.490 -0.085 0.057 0.000 132.4 -249.0 10.9 12.7
C6 0.335 -0.091 0.080 -0.040 -0.035 0.046 -186.5 297.6 -612.3 15.6
C7 1.395 0.240 -1.194 -0.005 -0.021 -0.183 -66.6 -135.2 581.2 51.6
C8 2.763 0.011 -0.906 0.024 0.027 0.078 -30.3 -2.3 -292.3 11.8
C9 3.501 0.418 -2.085 0.074 0.003 0.068 -512.8 176.9 -92.6 21.9
C10 2.539 1.076 -3.057 -0.057 0.060 -0.006 746.5 -103.5 -52.8 24.2
S11 1.033 1.052 -2.597 0.054 -0.008 -0.117 -351.3 0.3 103.5 15.5
C12 -0.572 -1.228 -0.400 0.034 -0.076 0.031 -374.1 285.9 -115.9 19.0
C13 -1.987 -1.198 0.398 -0.059 -0.076 0.052 132.4 236.2 -220.1 18.6
H14 -1.054 -1.353 2.227 -0.162 -0.116 0.009 96.4 45.5 57.8 10.2
H15 -2.263 1.479 1.758 -0.145 -0.012 -0.030 130.8 -49.5 36.1 9.7
H16 -0.599 1.141 2.540 0.052 0.077 -0.104 -65.5 3.7 66.7 5.0
H17 0.216 2.033 0.669 -0.041 0.027 -0.013 -47.2 8.0 -32.1 -1.3
H18 -1.214 1.380 -0.285 -0.137 -0.103 0.037 -8.3 66.6 -94.3 4.6
H19 0.897 -0.457 0.813 -0.041 -0.028 -0.082 244.2 -96.0 307.6 16.3
H20 3.160 -0.629 -0.093 -0.053 -0.116 0.057 -45.7 80.8 -51.7 4.9
H21 4.478 0.259 -2.353 -0.008 -0.026 -0.037 210.9 -19.5 -28.8 0.1
H22 2.881 1.484 -4.043 0.040 0.046 -0.033 -52.1 -47.7 114.8 4.0
H23 -0.078 -2.102 -0.347 0.048 0.024 -0.024 153.2 -307.7 65.7 0.8
H24 -0.852 -1.169 -1.511 -0.042 -0.149 -0.016 48.8 34.9 140.2 4.7
H25 -2.459 -2.173 0.417 -0.071 -0.065 0.059 -8.4 4.6 23.3 -0.8
H26 -2.633 -0.442 -0.237 0.008 0.004 -0.107 83.3 -154.4 140.7 7.5

Sum of the work: 270.9 kJ/mol. Energy above the relaxed shape: 280.1 kJ/mol

CO/C=C\C=C=O

atom x y z dx dy dz Fx Fy Fz work
C1 1.659 1.242 0.585 0.015 -0.010 0.012 -121.6 91.4 -214.4 2.7
O2 0.689 0.373 -0.066 -0.016 -0.031 -0.004 81.0 55.0 26.7 1.6
C3 -0.605 0.704 0.221 -0.010 0.016 -0.004 8.8 62.3 62.5 -0.3
C4 -1.558 -0.199 -0.024 -0.017 0.015 0.031 -4.8 36.5 -1.9 -0.3
C5 -1.294 -1.485 -0.608 -0.017 0.042 0.014 78.0 -285.3 -118.8 7.5
C6 -0.050 -2.002 -0.969 0.034 -0.007 -0.012 -1216.2 612.1 413.7 25.3
O7 0.870 -2.449 -1.283 -0.049 0.031 -0.003 983.5 -487.4 -336.8 31.1
H8 2.644 0.950 0.219 0.020 -0.018 0.016 -21.7 9.9 16.8 0.2
H9 1.543 1.152 1.625 -0.068 0.026 -0.030 16.0 -22.9 138.2 2.9
H10 1.409 2.321 0.303 -0.042 0.024 -0.020 55.4 -126.8 23.2 2.9
H11 -0.766 1.689 0.695 0.040 0.028 0.046 -2.1 -66.3 -40.3 1.9
H12 -2.585 0.068 0.189 -0.017 0.024 0.045 9.5 -8.9 -4.6 0.3
H13 -2.125 -2.248 -0.809 -0.041 -0.025 -0.014 134.1 130.4 35.7 4.6

Sum of the work: 80.3 kJ/mol. Energy above the relaxed shape: 77.1 kJ/mol